Acidities of CS(=O)(=O)c1cccc(C(=O)CS)c1 (calculated, isolated molecules, 298.15 K, ±0.03 eV)

| ion formed | atom | deprotonation enthalpy (eV) |
| --- | --- | --- |
| CS(=O)(=O)c1cccc(C(=O)C[S-])c1 | S | 14.406 |
| CS(=O)(=O)c1cccc(C(=O)[CH-]S)c1 | C | 14.765 |
| [CH2-]S(=O)(=O)c1cccc(C(=O)CS)c1 | C | 15.512 |